Distorted molecules: calculated positions (Å) and forces (eV/Å, ±0.009); atoms in the order of the SMILES, hydrogens last

NCCCOO

Energy above the relaxed shape: 0.250 eV

15
positions, forces
N -0.357 1.555 -0.475 -1.127 1.326 3.479
C 0.599 0.951 0.483 -0.182 -0.542 -0.236
C 0.980 -0.465 0.006 -2.413 0.143 1.034
C -0.132 -1.560 0.145 0.883 0.459 -0.002
O -1.187 -1.381 -0.758 -0.532 -0.139 -0.009
O -2.149 -0.496 -0.123 0.154 -0.070 -0.171
H -0.588 2.525 -0.123 0.357 -1.516 -0.991
H 0.007 1.589 -1.368 0.954 0.331 -2.090
H 0.078 0.891 1.465 0.502 0.098 -0.588
H 1.535 1.531 0.580 -0.458 -0.079 0.089
H 1.778 -0.796 0.592 1.453 -0.516 0.941
H 1.302 -0.433 -1.000 0.339 0.036 -1.218
H 0.312 -2.517 -0.157 -0.063 0.115 0.160
H -0.526 -1.641 1.176 0.247 0.089 -0.473
H -1.707 0.353 -0.342 -0.113 0.262 0.075

Bond to hydrogen, length, relaxed length, force on H away from its neighbour:
N1–H7 1.057 1.011 -1.799
N1–H8 0.965 1.013 2.306
C2–H9 1.113 1.092 -0.759
C2–H10 1.105 1.094 -0.421
C3–H11 1.044 1.093 1.803
C3–H12 1.057 1.094 1.264
C4–H13 1.097 1.091 -0.170
C4–H14 1.107 1.092 -0.535
O6–H15 0.982 0.984 0.159

C=C[C@H](OC(=O)C[S@@](C)=O)P(C)C

Energy above the relaxed shape: 1.797 eV

28
positions, forces
C -1.607 -0.135 -3.136 3.754 0.175 -1.677
C -0.236 -0.232 -2.959 -3.296 0.734 -0.423
C 0.383 -0.207 -1.616 0.609 -1.679 -0.352
O -0.571 -0.334 -0.603 -2.021 0.597 0.245
C -0.452 -1.276 0.259 2.808 -4.717 3.243
O 0.562 -2.108 0.433 -4.410 3.887 -1.263
C -1.662 -1.346 1.273 5.227 2.883 -1.217
S -1.226 -0.354 2.729 0.658 -0.462 0.905
C 0.206 -1.342 3.420 -2.260 0.549 -1.626
O -0.593 0.901 2.280 -0.092 0.483 -0.394
P 1.462 1.155 -1.354 1.601 2.570 -1.270
C 2.186 0.851 0.258 -2.255 0.915 2.507
C 0.250 2.539 -1.026 1.375 -2.073 1.883
H -2.237 -0.065 -2.321 -1.284 0.005 1.348
H -1.965 0.037 -4.153 -0.116 -0.358 0.467
H 0.393 -0.179 -3.834 0.282 -0.126 0.170
H 0.983 -1.085 -1.465 0.853 -0.531 -0.369
H -1.782 -2.282 1.565 -0.558 -4.248 1.306
H -2.494 -0.938 0.888 -2.941 1.501 -1.399
H 0.430 -0.724 4.237 0.577 0.478 1.292
H 0.957 -1.347 2.657 0.412 -0.317 -0.238
H -0.250 -2.281 3.669 0.379 -0.627 0.296
H 2.761 -0.040 0.283 0.480 -0.817 -0.018
H 2.801 1.694 0.583 0.132 -0.044 -0.437
H 1.355 0.827 1.086 1.389 -0.271 -1.407
H -0.304 2.184 -0.146 -0.128 0.677 -0.158
H -0.347 2.626 -1.863 -1.408 0.277 -1.694
H 0.799 3.439 -0.859 0.233 0.537 0.276

Bond to hydrogen, length, relaxed length, force on H away from its neighbour:
C1–H14 1.032 1.080 1.848
C1–H15 1.092 1.080 -0.453
C2–H16 1.079 1.084 0.020
C3–H17 1.074 1.092 0.859
C7–H18 0.988 1.089 4.479
C7–H19 1.003 1.087 3.586
C9–H20 1.049 1.087 1.412
C9–H21 1.071 1.087 0.460
C9–H22 1.073 1.088 0.456
C12–H23 1.061 1.090 0.946
C12–H24 1.093 1.091 -0.090
C12–H25 1.173 1.090 -1.971
C13–H26 1.099 1.089 -0.281
C13–H27 1.032 1.090 2.212
C13–H28 1.067 1.090 0.616